Electron affinities of radicals, computed (gas phase, 298.15 K, machine-learned potential, ±2 kJ/mol)

{"radical": "[CH2]S(=O)(=O)OC(C)N", "anion": "[CH2-]S(=O)(=O)OC(C)N", "electron_affinity_kj_per_mol": 240}
{"radical": "[CH2]S(=O)(=O)OC(C)CO", "anion": "[CH2-]S(=O)(=O)OC(C)CO", "electron_affinity_kj_per_mol": 256}
{"radical": "[CH2]S(=O)(=O)OC(C)Cl", "anion": "[CH2-]S(=O)(=O)OC(C)Cl", "electron_affinity_kj_per_mol": 261}
{"radical": "CC(C[O])OS(C)(=O)=O", "anion": "CC(C[O-])OS(C)(=O)=O", "electron_affinity_kj_per_mol": 268}